Conformers (computed, gas phase, atoms numbered as in the SMILES, hydrogens last, ±0.1 kcal/mol)

C#C[C@H]1CC[C@H](CC)C1=O

conformer,shape,energy above the lowest (kcal/mol)
1,C5-C6-C7-C8 65°,0.00
2,C5-C6-C7-C8 -58°,0.39
3,C5-C6-C7-C8 166°,0.75
4,C5-C6-C7-C8 -55°,1.21
5,C5-C6-C7-C8 174°,1.47

C#C[C@H]1CC[C@@H](CC)C1=O

conformer,shape,energy above the lowest (kcal/mol)
1,C5-C6-C7-C8 58°,0.00
2,C5-C6-C7-C8 -73°,0.49
3,C5-C6-C7-C8 -167°,0.60
4,C5-C6-C7-C8 -175°,0.71
5,C5-C6-C7-C8 55°,0.78

Cn1cnc(C(=O)N[C@]23CCC[C@H]2[C@H]2CCN[C@H]2OC3)n1

conformer,shape,energy above the lowest (kcal/mol)
1,N4-C5-C6-O7 -180°; C5-C6-N8-C9 180°; C6-N8-C9-C10 172°; N8 on C9 equatorial; C10 on C9 axial; C12 on C13 equatorial; C15 on C14 axial; N17 on C18 equatorial; hydrogen bond N8-H···N4 2.23 Å,0.00
2,N4-C5-C6-O7 -180°; C5-C6-N8-C9 -179°; C6-N8-C9-C10 171°,0.19
3,N4-C5-C6-O7 3°; C5-C6-N8-C9 -175°; C6-N8-C9-C10 -64°,1.38
4,N4-C5-C6-O7 177°; C5-C6-N8-C9 176°; C6-N8-C9-C10 -66°,1.43
5,N4-C5-C6-O7 -4°; C5-C6-N8-C9 173°; C6-N8-C9-C10 64°,1.45